Calculated bond strengths (isolated molecules, 298.15 K, some bonds left out, ±0.02 eV):

FC(F)(F)c1ccc(-c2ccc(Br)[nH]2)cc1

bond	radicals formed	bond dissociation enthalpy (eV)
N-H	FC(F)(F)c1ccc(C2=CC=C(Br)[N]2)cc1 + hydrogen atom, [H]	3.666
C-Br	FC(F)(F)c1ccc(-c2cc[c][nH]2)cc1 + bromine atom, [Br]	3.772
C-C	F[C](F)F + Brc1ccc(-c2cc[c]cc2)[nH]1	4.812
C-H	FC(F)(F)c1c[c]c(-c2ccc(Br)[nH]2)cc1 + hydrogen atom, [H]	4.925
C-H	FC(F)(F)c1[c]cc(-c2ccc(Br)[nH]2)cc1 + hydrogen atom, [H]	4.949
C-F	fluorine atom, [F] + F[C](F)c1ccc(-c2ccc(Br)[nH]2)cc1	5.109
C-H	FC(F)(F)c1ccc(-c2[c]cc(Br)[nH]2)cc1 + hydrogen atom, [H]	5.167
C-H	FC(F)(F)c1ccc(-c2c[c]c(Br)[nH]2)cc1 + hydrogen atom, [H]	5.240
C-C	FC(F)(F)c1cc[c]cc1 + Brc1cc[c][nH]1	5.511

FC(F)(F)c1ccc(Br)[nH]1

bond	radicals formed	bond dissociation enthalpy (eV)
C-Br	FC(F)(F)c1cc[c][nH]1 + bromine atom, [Br]	3.737
N-H	FC(F)(F)C1=CC=C(Br)[N]1 + hydrogen atom, [H]	4.000
C-C	F[C](F)F + Brc1cc[c][nH]1	5.052
C-F	fluorine atom, [F] + F[C](F)c1ccc(Br)[nH]1	5.149
C-H	FC(F)(F)c1[c]cc(Br)[nH]1 + hydrogen atom, [H]	5.219
C-H	FC(F)(F)c1c[c]c(Br)[nH]1 + hydrogen atom, [H]	5.253

FC(F)(F)c1ccc(Cl)[nH]1

bond	radicals formed	bond dissociation enthalpy (eV)
N-H	FC(F)(F)C1=CC=C(Cl)[N]1 + hydrogen atom, [H]	3.968
C-Cl	FC(F)(F)c1cc[c][nH]1 + chlorine atom, [Cl]	4.375
C-C	F[C](F)F + Clc1cc[c][nH]1	5.056
C-F	fluorine atom, [F] + F[C](F)c1ccc(Cl)[nH]1	5.147
C-H	FC(F)(F)c1[c]cc(Cl)[nH]1 + hydrogen atom, [H]	5.223
C-H	FC(F)(F)c1c[c]c(Cl)[nH]1 + hydrogen atom, [H]	5.259

FC(F)(F)c1ccc(S)[nH]1

bond	radicals formed	bond dissociation enthalpy (eV)
S-H	FC(F)(F)c1ccc([S])[nH]1 + hydrogen atom, [H]	3.188
N-H	FC(F)(F)C1=CC=C(S)[N]1 + hydrogen atom, [H]	3.840
C-S	FC(F)(F)c1cc[c][nH]1 + sulfanyl radical, [SH]	4.136
C-C	F[C](F)F + Sc1cc[c][nH]1	5.048
C-F	fluorine atom, [F] + F[C](F)c1ccc(S)[nH]1	5.167
C-H	FC(F)(F)c1[c]cc(S)[nH]1 + hydrogen atom, [H]	5.228
C-H	FC(F)(F)c1c[c]c(S)[nH]1 + hydrogen atom, [H]	5.230

FC(F)c1ccc(C2CCC2)[nH]1

bond	radicals formed	bond dissociation enthalpy (eV)
C-H	FC(F)c1ccc([C]2CCC2)[nH]1 + hydrogen atom, [H]	3.728
N-H	FC(F)C1=CC=C(C2CCC2)[N]1 + hydrogen atom, [H]	3.975
C-H	F[C](F)c1ccc(C2CCC2)[nH]1 + hydrogen atom, [H]	4.115
C-H	FC(F)c1ccc(C2[CH]CC2)[nH]1 + hydrogen atom, [H]	4.339
C-H	FC(F)c1ccc(C2C[CH]C2)[nH]1 + hydrogen atom, [H]	4.345
C-F	fluorine atom, [F] + F[CH]c1ccc(C2CCC2)[nH]1	4.647
C-C	FC(F)c1cc[c][nH]1 + [CH]1CCC1	4.870
C-C	F[CH]F + [c]1ccc(C2CCC2)[nH]1	4.964
C-H	FC(F)c1[c]cc(C2CCC2)[nH]1 + hydrogen atom, [H]	5.183
C-H	FC(F)c1c[c]c(C2CCC2)[nH]1 + hydrogen atom, [H]	5.194

FCc1ccc(OC(F)(F)F)[nH]1

bond	radicals formed	bond dissociation enthalpy (eV)
C-O	[O]c1ccc(CF)[nH]1 + F[C](F)F	2.740
N-H	FCC1=CC=C(OC(F)(F)F)[N]1 + hydrogen atom, [H]	3.711
C-H	F[CH]c1ccc(OC(F)(F)F)[nH]1 + hydrogen atom, [H]	3.828
C-F	fluorine atom, [F] + [CH2]c1ccc(OC(F)(F)F)[nH]1	4.220
C-C	[CH2]F + FC(F)(F)Oc1cc[c][nH]1	4.867
C-H	FCc1[c]cc(OC(F)(F)F)[nH]1 + hydrogen atom, [H]	5.198
C-H	FCc1c[c]c(OC(F)(F)F)[nH]1 + hydrogen atom, [H]	5.260
C-F	FCc1ccc(O[C](F)F)[nH]1 + fluorine atom, [F]	5.565

Fc1ccc(-c2ccc(-c3cccs3)[nH]2)cc1

bond	radicals formed	bond dissociation enthalpy (eV)
N-H	Fc1ccc(C2=CC=C(c3cccs3)[N]2)cc1 + hydrogen atom, [H]	3.474
C-H	Fc1c[c]c(-c2ccc(-c3cccs3)[nH]2)cc1 + hydrogen atom, [H]	4.849
C-H	Fc1ccc(-c2ccc(-c3[c]ccs3)[nH]2)cc1 + hydrogen atom, [H]	4.973
C-H	Fc1ccc(-c2ccc(-c3c[c]cs3)[nH]2)cc1 + hydrogen atom, [H]	4.990
C-H	Fc1[c]cc(-c2ccc(-c3cccs3)[nH]2)cc1 + hydrogen atom, [H]	4.992
C-H	Fc1ccc(-c2ccc(-c3cc[c]s3)[nH]2)cc1 + hydrogen atom, [H]	5.087
C-H	Fc1ccc(-c2[c]cc(-c3cccs3)[nH]2)cc1 + hydrogen atom, [H]	5.175
C-H	Fc1ccc(-c2c[c]c(-c3cccs3)[nH]2)cc1 + hydrogen atom, [H]	5.185
C-F	fluorine atom, [F] + [c]1ccc(-c2ccc(-c3cccs3)[nH]2)cc1	5.488
C-C	Fc1cc[c]cc1 + [c]1ccc(-c2cccs2)[nH]1	5.519
C-C	Fc1ccc(-c2cc[c][nH]2)cc1 + [c]1cccs1	5.703